# Proton affinities (computed, gas phase, 298.15 K, ±0.4 kcal/mol)

## BCN(C)C

ion formed	atom	proton affinity (kcal/mol)
BC[NH+](C)C	N	228.1

## BCNC(C)=O

ion formed	atom	proton affinity (kcal/mol)
BCNC(C)=[OH+]	O	214.2

## BCOc1ccccc1

ion formed	atom	proton affinity (kcal/mol)
BC[OH+]c1ccccc1	O	190.6

## BCS

ion formed	atom	proton affinity (kcal/mol)
BC[SH2+]	S	187.8

## BCS(C)(=O)=O

ion formed	atom	proton affinity (kcal/mol)
BCS(C)(=O)=[OH+]	O	193.4

## BCS(C)=O

ion formed	atom	proton affinity (kcal/mol)
BCS(C)=[OH+]	O	212.9

## BCSC

ion formed	atom	proton affinity (kcal/mol)
BC[SH+]C	S	200.3

## BCc1ccc(C#N)cc1

ion formed	atom	proton affinity (kcal/mol)
BCc1ccc(C#[NH+])cc1	N	197.8